**Computed isomers of C7H8F2N2 (isolated molecules, 298.15 K, ±0.2 kcal/mol)**

| isomer | ΔH relative to the lowest isomer listed (kcal/mol) |
| --- | --- |
| C=C[C@@H](N/C=C\C#N)C(F)F | 0.0 |
| C=C[C@@H](N/C=C/C#N)C(F)F | 1.6 |